Isomers (computed, isolated molecules, 298.15 K)

**C11H16 (±0.9 kJ/mol)**

isomer: relative enthalpy (kJ/mol)
C=C(/C=C/C#CC)C(C)(C)C: 0
C=C(/C=C\C#CC)C(C)(C)C: 3

**C7H11FOS (±0.8 kJ/mol)**

F[C@@H]1SC[C@H]2COCC[C@H]21: 0
F[C@@H]1SC[C@H]2COCC[C@@H]21: 4
F[C@@H]1SC[C@@H]2COCC[C@@H]21: 11
F[C@@H]1SC[C@@H]2COCC[C@H]21: 12

**C12H14O (±1 kJ/mol)**

C=C(C)CO/C=C\c1ccccc1: 0
C=C(C)CO/C=C/c1ccccc1: 2

**C11H13NO (±2 kJ/mol)**

CCCC(=C=O)c1ccc(N)cc1: 0
C=C(C)CC(=N)Oc1ccccc1: 18
Cc1ccc(CC(=C=O)CN)cc1: 24
NCC(=C=O)CCc1ccccc1: 34
Cc1ccc(C(=N)C[C@@H]2CO2)cc1: 74
Nc1ccc(C#CCCCO)cc1: 86

**C7H13N (±0.8 kJ/mol)**

C=C/C=N/CC(C)C: 0
C=C/C=N\CC(C)C: 15

**C10H13ClN4O5S2 (±1.3 kJ/mol)**

C[C@@](S)(c1nnc(/C=N/O)c(N)c1C(=O)O)[C@@H](Cl)S(C)(=O)=O: 0
C[C@@](S)(c1nnc(/C=N/O)c(N)c1C(=O)O)[C@H](Cl)S(C)(=O)=O: 8
C[C@@](S)(c1nnc(/C=N\O)c(N)c1C(=O)O)[C@H](Cl)S(C)(=O)=O: 19
C[C@@](S)(c1nnc(/C=N\O)c(N)c1C(=O)O)[C@@H](Cl)S(C)(=O)=O: 24

**C22H36S2 (±1.4 kJ/mol)**

C(=C/[C@@H]1CCCCS1)/[C@H]1[C@@H]2CCCCC[C@H]2C[C@@H]2SCCCC[C@H]12: 0
C(=C/[C@@H]1CCCCS1)/[C@H]1[C@@H]2CCCCC[C@H]2C[C@H]2SCCCC[C@H]12: 4
C(=C/[C@@H]1CCCCS1)/[C@@H]1[C@@H]2CCCCC[C@@H]2C[C@H]2SCCCC[C@@H]12: 5
C(=C/[C@@H]1CCCCS1)/[C@@H]1[C@H]2CCCCC[C@H]2C[C@H]2SCCCC[C@@H]12: 43

**C6H10O (±1.4 kJ/mol)**

O=C1CCCCC1: 0
C[C@@H]1CCCC1=O: 4
CC[C@@H]1CCC1=O: 86
C1CC[C@H]2O[C@H]2C1: 105
C1C[C@@H]2CO[C@@H]2C1: 111
C1C[C@H]2COC[C@@H]12: 129
C1C[C@@H]2C[C@@H]2CO1: 141
C=CC1(CO)CC1: 174